Conformers of C=CO[C@H](/C=C/OC(C)=O)OC(C)=O, calculated (gas phase, atoms numbered as in the SMILES, hydrogens last, from a machine-learned potential, ±0.4 kJ/mol)

conformer: shape | ΔE (kJ/mol)
1: C1-C2-O3-C4 -1°; C2-O3-C4-C5 -166°; O3-C4-C5-C6 128°; C5-C6-O7-C8 174°; C6-O7-C8-C9 177° | 0.0
2: C1-C2-O3-C4 -165°; C2-O3-C4-C5 -166°; O3-C4-C5-C6 125°; C5-C6-O7-C8 179°; C6-O7-C8-C9 -179° | 2.7
3: C1-C2-O3-C4 -167°; C2-O3-C4-C5 -161°; O3-C4-C5-C6 -127°; C5-C6-O7-C8 178°; C6-O7-C8-C9 180° | 4.0
4: C1-C2-O3-C4 -169°; C2-O3-C4-C5 -167°; O3-C4-C5-C6 0°; C5-C6-O7-C8 177°; C6-O7-C8-C9 179° | 6.7
5: C1-C2-O3-C4 7°; C2-O3-C4-C5 -85°; O3-C4-C5-C6 -125°; C5-C6-O7-C8 -180°; C6-O7-C8-C9 180° | 8.9